Distorted molecules, calculated positions (Å) and forces (eV/Å, ±0.009). Atoms in the order of the SMILES, hydrogens last

## C=CC[C@@H]1CC[C@H](CC)C1=O

Energy above the relaxed shape: 6.149 eV

C1: at (1.496, -3.351, -1.454); force (12.873, 0.054, -4.314)
C2: at (0.357, -3.124, -1.135); force (-2.774, 6.108, 8.447)
C3: at (0.029, -2.096, 0.083); force (1.491, -1.275, -5.526)
C4: at (-0.881, -1.101, -0.607); force (0.752, 4.326, 3.439)
C5: at (-0.246, 0.011, -1.559); force (-1.749, -1.453, 6.905)
C6: at (0.292, 1.033, -0.660); force (4.067, 2.492, 3.044)
C7: at (-0.706, 1.164, 0.624); force (-1.215, 3.661, -9.043)
C8: at (-0.430, 1.925, 1.740); force (10.055, 1.478, 1.066)
C9: at (0.220, 3.380, 1.627); force (-0.421, -1.638, -4.286)
C10: at (-1.164, -0.162, 0.633); force (-4.245, -3.377, 1.800)
O11: at (-1.894, -0.570, 1.550); force (1.118, 0.134, -0.711)
H12: at (2.503, -2.678, -1.192); force (-2.863, -1.735, 0.191)
H13: at (1.824, -3.942, -2.329); force (-0.651, -0.158, 0.580)
H14: at (-0.399, -3.557, -1.470); force (-6.450, -3.787, -3.011)
H15: at (-0.476, -2.578, 0.839); force (-0.936, -0.946, 1.735)
H16: at (1.007, -1.708, 0.358); force (-0.211, 0.301, 0.353)
H17: at (-1.878, -1.431, -0.773); force (-0.447, -0.810, -0.923)
H18: at (-1.014, 0.401, -1.992); force (-4.255, 2.063, -3.737)
H19: at (0.412, -0.488, -2.017); force (4.959, -2.932, -4.670)
H20: at (1.270, 0.736, -0.133); force (-0.963, -0.248, -0.886)
H21: at (0.699, 1.981, -1.192); force (-1.443, -1.209, 0.865)
H22: at (-1.492, 1.886, 0.015); force (0.533, -2.099, 1.077)
H23: at (0.522, 1.318, 2.188); force (-1.511, 1.079, -0.458)
H24: at (-0.996, 1.836, 2.510); force (-4.509, -0.286, 4.458)
H25: at (1.102, 3.403, 0.832); force (-1.684, -0.302, 1.777)
H26: at (0.562, 3.781, 2.523); force (0.463, 0.357, 1.626)
H27: at (-0.528, 4.042, 1.180); force (0.014, 0.201, 0.204)

## FC(F)(F)c1cccc(-c2cccs2)c1

Energy above the relaxed shape: 0.260 eV

F1: at (0.749, 3.941, -0.913); force (0.542, -2.752, -1.898)
C2: at (0.969, 2.731, -1.728); force (-0.095, 1.670, 0.903)
F3: at (2.253, 2.390, -1.575); force (-0.504, 0.445, 0.166)
F4: at (0.800, 3.088, -3.005); force (-0.001, 0.207, 0.659)
C5: at (0.040, 1.621, -1.331); force (0.041, 0.361, 0.211)
C6: at (-1.220, 1.536, -1.912); force (-0.025, 0.057, -0.064)
C7: at (-2.088, 0.535, -1.497); force (0.016, -0.006, -0.009)
C8: at (-1.699, -0.370, -0.519); force (-0.015, -0.008, 0.010)
C9: at (-0.435, -0.286, 0.072); force (0.018, -0.027, 0.005)
C10: at (-0.007, -1.237, 1.101); force (0.016, -0.006, 0.000)
C11: at (1.272, -1.629, 1.410); force (-0.017, 0.016, 0.009)
C12: at (1.324, -2.568, 2.472); force (-0.025, -0.013, 0.017)
C13: at (0.084, -2.876, 2.956); force (0.022, -0.002, -0.012)
S14: at (-1.146, -2.025, 2.127); force (-0.004, 0.009, -0.010)
C15: at (0.431, 0.728, -0.342); force (0.040, 0.025, 0.007)
H16: at (-1.511, 2.238, -2.680); force (-0.006, -0.004, 0.022)
H17: at (-3.067, 0.453, -1.946); force (-0.008, -0.001, -0.005)
H18: at (-2.375, -1.161, -0.220); force (0.008, 0.017, -0.005)
H19: at (2.141, -1.272, 0.880); force (0.007, -0.004, -0.008)
H20: at (2.235, -3.000, 2.856); force (0.003, 0.002, -0.003)
H21: at (-0.172, -3.552, 3.754); force (0.001, 0.005, -0.002)
H22: at (1.404, 0.826, 0.116); force (-0.012, 0.011, 0.008)